Calculated electron affinities of radicals (gas phase, 298.15 K, ±0.7 kcal/mol)

radical	anion	electron affinity (kcal/mol)
C=CC([N]C=Cc1ccc([N+](=O)[O-])cc1)C1CC1	C=CC([N-]C=Cc1ccc([N+](=O)[O-])cc1)C1CC1	58.5